Distorted molecules: computed positions (Å) and forces (eV/Å, ±0.009); atoms in the order of the SMILES, hydrogens last

C#CC/C=C\N(C)C

Energy above the relaxed shape: 0.160 eV

Positions:
C1 -1.111 -0.731 -3.319
C2 -1.289 -0.088 -2.315
C3 -1.504 0.675 -1.083
C4 -1.572 -0.192 0.143
C5 -0.594 -0.282 1.050
N6 0.657 0.361 0.951
C7 1.355 0.399 2.224
C8 1.518 -0.173 -0.100
H9 -0.955 -1.294 -4.205
H10 -0.703 1.405 -0.962
H11 -2.437 1.233 -1.183
H12 -2.473 -0.766 0.304
H13 -0.756 -0.881 1.943
H14 2.258 0.997 2.122
H15 1.641 -0.604 2.572
H16 0.722 0.863 2.977
H17 1.859 -1.191 0.133
H18 0.993 -0.199 -1.049
H19 2.480 0.534 -0.212

Forces:
C1 0.002 0.002 0.005
C2 -0.001 0.003 0.004
C3 -0.014 0.014 -0.019
C4 0.040 0.002 0.034
C5 -0.032 -0.008 -0.049
N6 0.137 0.021 -0.036
C7 -0.011 0.021 0.027
C8 1.831 1.415 -0.159
H9 0.001 -0.008 -0.008
H10 0.006 -0.003 0.004
H11 0.004 -0.003 0.004
H12 -0.012 -0.005 -0.003
H13 0.003 -0.003 -0.006
H14 0.002 -0.002 -0.011
H15 0.008 0.000 -0.001
H16 -0.005 -0.009 0.000
H17 0.089 0.068 -0.001
H18 0.061 0.061 -0.019
H19 -2.107 -1.566 0.234

C=C(CN)CO/C=C\Cc1ccccc1

Energy above the relaxed shape: 10.191 eV

Positions:
C1 2.150 -3.318 -1.000
C2 1.123 -2.769 -0.224
C3 -0.004 -2.199 -0.809
N4 -1.291 -2.456 -0.019
C5 1.281 -2.270 1.292
O6 1.218 -1.312 1.772
C7 1.893 -0.200 1.094
C8 1.332 1.199 1.147
C9 0.051 1.462 1.566
C10 -0.847 2.176 0.289
C11 -1.714 1.175 -0.339
C12 -2.267 1.660 -1.357
C13 -2.276 3.121 -1.728
C14 -1.338 3.939 -1.142
C15 -0.567 3.443 -0.101
H16 1.877 -3.617 -1.971
H17 3.088 -3.804 -0.640
H18 -0.237 -2.426 -1.886
H19 0.055 -0.981 -0.648
H20 -1.157 -2.027 0.884
H21 -1.306 -3.376 0.081
H22 2.470 -2.730 1.520
H23 0.866 -3.180 1.807
H24 2.840 -0.395 0.793
H25 2.125 1.911 0.675
H26 0.167 2.198 2.350
H27 -0.482 0.709 1.971
H28 -1.869 0.345 -0.042
H29 -3.082 1.091 -1.835
H30 -2.805 3.503 -2.555
H31 -1.215 4.964 -1.412
H32 0.140 4.017 0.676

Forces:
C1 -1.278 -0.325 2.845
C2 4.836 0.511 0.420
C3 -4.696 4.197 -1.089
N4 1.214 4.691 -1.637
C5 7.080 -30.654 -11.158
O6 -3.357 28.511 9.889
C7 -5.219 5.341 2.423
C8 7.380 -6.771 -2.686
C9 -2.752 5.678 -1.735
C10 1.904 -4.484 3.423
C11 6.223 10.966 1.447
C12 -6.255 4.572 -6.732
C13 2.139 -2.472 0.878
C14 -0.529 0.391 -0.282
C15 1.211 0.240 2.938
H16 -0.297 -0.141 -1.253
H17 -0.846 1.002 0.113
H18 0.510 0.283 1.001
H19 0.206 -2.702 -1.000
H20 -0.149 -0.172 0.222
H21 -0.540 -4.992 0.926
H22 -1.256 0.164 -0.946
H23 -0.767 0.989 0.274
H24 2.717 -0.972 -0.856
H25 -1.998 -0.974 0.992
H26 -0.512 0.667 0.329
H27 -1.536 -2.798 0.959
H28 -1.490 -10.501 4.035
H29 0.643 0.109 -0.225
H30 -0.847 -0.010 -0.738
H31 -0.182 0.525 -0.366
H32 -1.556 -0.869 -2.413